## Computed acidities of CC(C)C(N)C(=O)NCO (gas phase, 298.15 K, ±2 kJ/mol)

| ion formed | atom | deprotonation enthalpy (kJ/mol) |
| --- | --- | --- |
| CC(C)C(N)C(=O)[N-]CO | N | 1462.9 |
| CC(C)C(N)C(=O)NC[O-] | O | 1520.5 |
| CC(C)[C-](N)C(=O)NCO | C | 1544.6 |